Enthalpies of isomers of C7H9NO5 (calculated, isolated molecules, 298.15 K, from a machine-learned potential, ±0.6 kcal/mol)

isomer	ΔH relative to the lowest isomer listed (kcal/mol)
NC(=O)/C(O)=C/C(=O)CCC(=O)O	0.0
NC(=O)CC(=O)/C=C(\O)CC(=O)O	1.6
COC(=O)CC(=O)/C=C(\O)C(N)=O	14.0
COC(=O)/C=N\C(=O)CC(=O)OC	35.7
CC(=O)CCC(=O)/C=C(\O)[N+](=O)[O-]	95.6
CC(=O)OC/C=C/C(=O)C[N+](=O)[O-]	99.9
COC(=O)CC(=O)/C=C/C[N+](=O)[O-]	101.2
COC(=O)C/C=C/C(=O)C[N+](=O)[O-]	102.3